## Geometry and vibrations, computed (gas phase, Å, at the energy minimum)

### C1C[C@H]2CC[C@@]3(Cc4nnns4)NCC[C@@]23C1, C12H18N4S

Vibrational wavenumbers, cm⁻¹: 53, 64, 67, 129, 133, 197, 215, 229, 243, 262, 297, 322, 346, 396, 454, 507, 519, 550, 563, 598, 611, 637, 660, 682, 687, 712, 743, 787, 798, 836, 871, 881, 905, 929, 934, 946, 963, 969, 985, 1003, 1015, 1023, 1045, 1048, 1064, 1084, 1106, 1117, 1155, 1164, 1189, 1204, 1214, 1224, 1242, 1249, 1254, 1261, 1282, 1289, 1292, 1305, 1322, 1323, 1328, 1331, 1340, 1348, 1364, 1378, 1420, 1442, 1470, 1484, 1486, 1488, 1498, 1506, 1510, 1522, 1534, 2968, 2992, 3027, 3036, 3048, 3050, 3054, 3058, 3066, 3083, 3091, 3096, 3097, 3103, 3105, 3111, 3120, 3500
Zero-point energy: 187.6 kcal/mol
Entropy at 298.15 K (vibrations below 60 cm^-1 counted as 60): 491.6 J/(mol K)
Rotational constants (GHz): 0.787, 0.351, 0.316

35
C1C[C@H]2CC[C@@]3(Cc4nnns4)NCC[C@@]23C1
H 0.6670 1.9538 2.6530
H -2.1079 1.8374 -1.2892
C 0.9444 0.0970 1.5207
N -0.5416 1.8045 0.9331
C -1.5880 -1.4815 1.1499
C -0.0946 2.0189 -1.9127
H 1.0528 -0.7380 2.2117
H -1.2508 -1.3935 2.1845
C -0.9206 0.6846 0.0700
N 0.1948 1.9684 -3.1887
C -0.4147 -1.6742 0.2106
H -1.4207 0.3977 -2.0166
H -1.3505 2.3632 1.1812
S 0.9363 3.0928 -1.0853
N 1.7296 3.4427 -2.5221
C 1.3217 -0.5605 -0.8925
H -2.8335 -0.3415 -0.1989
H -0.8413 -1.8041 -0.7942
C 0.7360 -2.6600 0.3303
H -0.6594 0.7948 2.8067
H -2.3303 -2.2770 1.1066
H 0.4892 -3.6427 -0.0673
H 2.1087 0.1918 -0.9307
C -2.1382 -0.1406 0.6187
H 1.0346 -2.7966 1.3699
C -1.2085 1.2152 -1.3274
C 1.8658 -1.9583 -0.4853
H 1.9426 0.4795 1.3077
H -2.6843 0.4297 1.3721
C 0.0831 1.2091 2.1148
H 2.7588 -1.8475 0.1291
H 0.8601 -0.6094 -1.8802
N 1.2382 2.7871 -3.5014
H 2.1544 -2.5363 -1.3610
C 0.2669 -0.3064 0.1828

### C1C[C@H]2CC[C@H]3[C@H](C[C@H]3NC[C@@H]3CCNC3)[C@@H]2C1, C16H28N2

Vibrational wavenumbers, cm⁻¹: 22, 33, 40, 55, 88, 110, 139, 141, 193, 230, 246, 261, 280, 310, 324, 376, 393, 434, 466, 475, 534, 594, 615, 626, 635, 682, 699, 767, 779, 791, 813, 832, 848, 858, 864, 869, 910, 913, 929, 937, 949, 956, 959, 972, 984, 999, 1018, 1028, 1029, 1055, 1065, 1085, 1089, 1106, 1109, 1119, 1134, 1141, 1143, 1167, 1176, 1193, 1202, 1215, 1224, 1229, 1236, 1246, 1250, 1258, 1267, 1277, 1287, 1291, 1298, 1309, 1316, 1321, 1327, 1328, 1340, 1344, 1346, 1356, 1357, 1372, 1378, 1386, 1401, 1406, 1411, 1421, 1462, 1473, 1490, 1492, 1497, 1498, 1501, 1502, 1508, 1512, 1516, 1520, 2942, 2949, 2966, 2985, 3010, 3017, 3032, 3036, 3036, 3037, 3040, 3042, 3042, 3050, 3057, 3060, 3063, 3065, 3081, 3085, 3094, 3099, 3113, 3114, 3118, 3123, 3494, 3499
Zero-point energy: 267.6 kcal/mol
Entropy at 298.15 K (vibrations below 60 cm^-1 counted as 60): 544.7 J/(mol K)
Rotational constants (GHz): 1.079, 0.179, 0.164

46
C1C[C@H]2CC[C@H]3[C@H](C[C@H]3NC[C@@H]3CCNC3)[C@@H]2C1
N -1.0482 -3.5142 -2.6291
C 0.5415 -3.6562 -0.8145
H -1.0352 0.0278 -0.0078
C -0.5012 0.7154 -0.6668
H -0.0872 2.8942 3.2542
H 2.4962 -0.4011 0.7000
N 0.7687 -1.6258 0.5603
C 1.3987 -0.3364 0.7308
H -0.7207 -2.6392 -3.0233
H 1.5493 -5.3714 -1.7696
H -2.9827 3.8873 1.0615
H -1.6817 4.6564 0.1612
H -0.5231 0.2590 -1.6588
H -1.5543 -4.2412 -0.7499
H -0.0775 0.3251 2.1767
H 1.5661 0.4461 2.8493
H 0.9256 -2.1866 1.3900
C -1.2454 4.4819 2.2942
H -1.0240 5.5462 2.2320
C -0.1012 -4.5727 -2.9810
H 0.6383 -4.2513 0.0968
H -2.2789 1.8909 -1.0077
H 2.3518 -2.5118 -0.5599
H -1.3221 -2.4908 -0.7946
C -1.8994 3.9727 0.9853
H 2.1892 2.0746 1.0879
C -0.9446 -3.4392 -1.1704
H 0.1616 -4.5239 -4.0357
H 1.8840 -3.8171 -2.5174
C 1.2661 -2.3356 -0.6067
H 1.6094 1.0427 -1.0441
C 1.1053 -4.4140 -2.0380
H 0.5923 3.6930 0.4055
C 0.0493 3.6476 2.4749
H -0.7897 2.7526 -1.3784
C 0.2274 2.9504 1.1295
C -1.2075 2.6407 0.7195
H -0.5924 -5.5311 -2.8025
H -1.9147 4.3473 3.1425
H 0.9066 4.2577 2.7574
H -1.6109 1.8980 1.4209
C -1.2509 2.0502 -0.6756
C 0.9535 0.8295 -0.1989
C 0.9705 0.5115 1.9405
C 1.1457 1.7564 1.0399
H 1.0964 -1.6961 -1.4804

### C1C[C@H]2CC[C@H]3[C@@H](C[C@H]3NC[C@H]3CCNC3)[C@@H]2C1, C16H28N2

Vibrational wavenumbers, cm⁻¹: 24, 33, 48, 74, 83, 110, 150, 155, 205, 215, 239, 263, 278, 333, 340, 366, 410, 431, 450, 468, 498, 539, 578, 591, 627, 675, 737, 769, 789, 811, 837, 845, 861, 871, 886, 899, 908, 919, 931, 946, 961, 962, 970, 980, 991, 1001, 1011, 1021, 1041, 1047, 1048, 1092, 1106, 1119, 1130, 1137, 1140, 1148, 1152, 1161, 1180, 1194, 1205, 1207, 1220, 1221, 1233, 1247, 1256, 1260, 1265, 1272, 1282, 1283, 1291, 1292, 1307, 1314, 1316, 1323, 1326, 1338, 1343, 1354, 1354, 1373, 1388, 1395, 1400, 1406, 1418, 1434, 1442, 1473, 1487, 1492, 1494, 1498, 1500, 1502, 1514, 1520, 1522, 1530, 2940, 2954, 2958, 2964, 2970, 2983, 2995, 3011, 3028, 3034, 3036, 3040, 3042, 3054, 3062, 3064, 3073, 3076, 3078, 3079, 3084, 3094, 3094, 3112, 3114, 3122, 3492, 3541
Zero-point energy: 267.6 kcal/mol
Entropy at 298.15 K (vibrations below 60 cm^-1 counted as 60): 542.7 J/(mol K)
Rotational constants (GHz): 0.823, 0.200, 0.183

46
C1C[C@H]2CC[C@H]3[C@@H](C[C@H]3NC[C@H]3CCNC3)[C@@H]2C1
C 0.3767 2.2382 -2.5718
H 1.1535 4.0620 -3.4500
H -3.4786 -2.3400 2.3169
C 1.1756 1.1103 -3.2688
H -1.4432 -0.4243 0.1565
H -1.3321 0.6211 2.2290
H -1.0372 -2.3848 2.4406
H 3.3505 1.0814 -3.5877
H -0.5562 2.4647 -3.0841
H -0.8676 -1.1028 4.6815
N 0.1294 -0.6710 -1.9330
H -3.4556 -0.6627 1.7897
C -2.8944 -0.8986 3.8887
C -2.9467 -1.3952 2.4202
C 1.0921 -0.1211 1.0906
H 1.2150 4.0636 -1.6777
C -1.0628 -1.3662 0.5618
H 2.4603 2.2090 -4.6299
H -0.3713 -0.9964 -2.7523
H 0.8327 -2.2283 0.9889
H -1.4303 0.5633 4.6660
C 0.4635 -1.3425 0.4570
C 1.3931 -0.0835 -2.3525
H 0.6701 0.7710 -4.1756
C 1.3266 3.4383 -2.5616
H -1.8641 -2.3435 -1.3262
H -0.9352 -3.4135 -0.2435
C 0.3133 -1.7859 -1.0220
N 2.6407 2.8005 -2.5869
H -3.1289 -1.7023 4.5849
H 2.0399 -0.8188 -2.8558
C 2.5117 1.7770 -3.6208
C -1.4532 -0.3757 4.1138
C -1.0571 -2.3892 -0.5957
H -3.6275 -0.1113 4.0573
H 0.9806 0.7826 3.0686
H 3.3788 3.4582 -2.7970
H 1.0695 -2.4957 -1.3825
C 0.6389 -0.1255 2.5672
H 2.1826 -0.1245 1.0358
H 0.1258 1.9284 -1.5589
H 1.9267 0.2551 -1.4621
H 1.1162 -0.9683 3.0790
C -0.8761 -0.2566 2.7081
H 0.7380 0.7855 0.5933
C -1.4837 -1.4823 2.0012

### C1C[C@H]2CC[C@H]3[C@@H](C[C@@H]3NC[C@H]3CCNC3)[C@H]2C1, C16H28N2

Vibrational wavenumbers, cm⁻¹: 20, 27, 45, 73, 75, 117, 146, 162, 209, 222, 235, 259, 287, 318, 346, 374, 397, 423, 445, 512, 514, 574, 597, 618, 645, 663, 694, 769, 798, 801, 833, 840, 847, 854, 862, 901, 906, 927, 932, 938, 957, 959, 963, 974, 995, 1014, 1034, 1037, 1040, 1051, 1065, 1076, 1090, 1102, 1113, 1126, 1134, 1151, 1154, 1162, 1182, 1205, 1206, 1217, 1222, 1224, 1227, 1242, 1246, 1254, 1259, 1265, 1273, 1291, 1298, 1300, 1307, 1310, 1311, 1327, 1330, 1341, 1347, 1353, 1356, 1378, 1394, 1394, 1396, 1408, 1411, 1440, 1442, 1474, 1488, 1493, 1498, 1499, 1500, 1502, 1514, 1518, 1522, 1531, 2941, 2944, 2954, 2957, 2994, 3014, 3015, 3018, 3024, 3030, 3043, 3043, 3052, 3056, 3057, 3063, 3063, 3067, 3075, 3083, 3092, 3094, 3109, 3112, 3113, 3121, 3494, 3541
Zero-point energy: 267.7 kcal/mol
Entropy at 298.15 K (vibrations below 60 cm^-1 counted as 60): 542.3 J/(mol K)
Rotational constants (GHz): 0.845, 0.188, 0.177

46
C1C[C@H]2CC[C@H]3[C@@H](C[C@@H]3NC[C@H]3CCNC3)[C@H]2C1
C -0.5541 -0.2481 3.7102
H -1.7796 0.6321 -3.8868
H 1.6704 -3.2015 -0.5428
C 1.2441 1.1889 -0.8363
H -2.3406 1.3027 5.4568
H 0.8594 1.9221 -0.1247
H 2.2295 -1.1264 0.7846
H 1.0637 2.5064 -2.5603
N -2.1845 1.3831 3.3306
N 0.3024 -1.3370 1.6764
H -0.0834 0.6055 5.6915
C 0.7268 1.5153 -2.2490
H -2.6862 -0.6282 3.8362
H 2.4110 -1.0821 -1.5952
C -1.0366 -0.0474 -4.3034
H -3.1545 1.6448 3.2194
C 1.3218 -1.2090 -1.5873
H 0.2564 0.7111 1.9863
H -2.1015 -0.3916 2.1738
H -0.8899 -2.1419 -3.6357
C -0.3496 0.9337 4.6889
C -1.9894 -0.0601 3.2039
C -1.6810 1.6880 4.6661
H 1.3869 -1.5886 -3.7085
H 0.1075 1.7569 -4.8427
C 0.4474 -0.1948 2.5673
C 0.2731 0.7059 -4.6028
H -0.3655 1.5661 -2.1968
C 1.0148 -2.3333 -0.5752
C 1.1252 0.5099 -3.3484
H -0.3202 -0.2464 -0.5962
H 2.1901 0.6368 -3.5612
H 2.3367 1.2360 -0.8062
H 1.4668 -0.1062 2.9738
H 0.7774 0.2489 -5.4563
C -0.6693 -1.1405 -3.2691
H -1.5672 2.7614 4.8068
C 0.8329 -0.9698 -2.9957
C 1.1670 -1.2444 0.5213
H -0.4524 -1.2067 4.2232
H -1.2467 -1.0070 -2.3540
H -1.4699 -0.4682 -5.2090
H -0.0283 -2.6478 -0.6222
H 0.5129 -2.1882 2.1854
C 0.7748 -0.2193 -0.5626
H 0.4511 1.5787 4.3258